Bond lengths and angles (computed, gas phase, atoms numbered as in the SMILES, hydrogens last):

COCOc1cc(C#N)nnc1CC(F)(F)F

bond	length (Å)
C1-O2	1.425
O2-C3	1.375
C3-O4	1.429
O4-C5	1.345
C5:C6	1.380
C6:C7	1.396
C7-C8	1.442
C8#N9	1.157
C7:N10	1.332
N10:N11	1.327
N11:C12	1.328
C12-C13	1.499
C13-C14	1.511
C14-F15	1.342
C14-F16	1.332
C14-F17	1.336
C12:C5	1.408

angle	value (degrees)
C1-O2-C3	113.1
O2-C3-O4	112.8
C3-O4-C5	117.2
O4-C5-C6	126.0
O4-C5-C12	116.8
C6-C5-C12	117.2
C5-C6-C7	116.0
C6-C7-C8	119.2
C6-C7-N10	125.1
C8-C7-N10	115.7
C7-C8-N9	177.5
C7-N10-N11	118.0
N10-N11-C12	121.0
N11-C12-C13	115.9

O=C(O)[C@H]1CC[C@]23CCNC[C@@]2(C(=O)c2nnns2)OCC[C@H]3C1

bond	length (Å)
O1=C2	1.205
C2-O3	1.350
C2-C4	1.511
C4-C5	1.540
C5-C6	1.525
C6-C7	1.559
C7-C8	1.544
C8-C9	1.525
C9-N10	1.457
N10-C11	1.445
C11-C12	1.548
C12-C13	1.528
C13=O14	1.213
C13-C15	1.503
C15:N16	1.310
N16:N17	1.354
N17:N18	1.285
N18:S19	1.665
C12-O20	1.422
O20-C21	1.424
C21-C22	1.516
C22-C23	1.524
C23-C24	1.525
C24-C4	1.540
C12-C7	1.553
S19:C15	1.701
C23-C7	1.545

angle	value (degrees)
O1-C2-O3	121.8
O1-C2-C4	126.9
O3-C2-C4	111.2
C2-C4-C5	109.2
C2-C4-C24	112.1
C5-C4-C24	111.6
C4-C5-C6	111.8
C5-C6-C7	113.5
C6-C7-C8	108.5
C6-C7-C12	113.3
C6-C7-C23	109.6
C8-C7-C12	106.6
C8-C7-C23	110.8
C12-C7-C23	108.0